# Bond strengths (calculated, gas phase, 298.15 K, machine-learned potential, ±2 kJ/mol)

## Oc1cc([SiH3])ccn1

{"bond": "C-O", "radicals_formed": "hydroxyl radical ([OH]) + [SiH3]c1c[c]ncc1", "bond_dissociation_enthalpy_kj_per_mol": 480}
{"bond": "C-Si", "radicals_formed": "Oc1c[c]ccn1 + [SiH3]", "bond_dissociation_enthalpy_kj_per_mol": 406}
{"bond": "O-H", "radicals_formed": "[O]c1cc([SiH3])ccn1 + hydrogen atom ([H])", "bond_dissociation_enthalpy_kj_per_mol": 406}
{"bond": "C-H", "radicals_formed": "Oc1[c]c([SiH3])ccn1 + hydrogen atom ([H])", "bond_dissociation_enthalpy_kj_per_mol": 474}
{"bond": "Si-H", "radicals_formed": "Oc1cc([SiH2])ccn1 + hydrogen atom ([H])", "bond_dissociation_enthalpy_kj_per_mol": 377}
{"bond": "C-H", "radicals_formed": "Oc1cc([SiH3])[c]cn1 + hydrogen atom ([H])", "bond_dissociation_enthalpy_kj_per_mol": 474}
{"bond": "C-H", "radicals_formed": "Oc1cc([SiH3])c[c]n1 + hydrogen atom ([H])", "bond_dissociation_enthalpy_kj_per_mol": 453}

## NC1CSC(Cl)C1

{"bond": "C-N", "radicals_formed": "amino radical ([NH2]) + ClC1C[CH]CS1", "bond_dissociation_enthalpy_kj_per_mol": 355}
{"bond": "C-Cl", "radicals_formed": "NC1C[CH]SC1 + chlorine atom ([Cl])", "bond_dissociation_enthalpy_kj_per_mol": 314}
{"bond": "N-H", "radicals_formed": "[NH]C1CSC(Cl)C1 + hydrogen atom ([H])", "bond_dissociation_enthalpy_kj_per_mol": 422}
{"bond": "C-H", "radicals_formed": "N[C]1CSC(Cl)C1 + hydrogen atom ([H])", "bond_dissociation_enthalpy_kj_per_mol": 384}
{"bond": "C-H", "radicals_formed": "NC1[CH]SC(Cl)C1 + hydrogen atom ([H])", "bond_dissociation_enthalpy_kj_per_mol": 384}
{"bond": "C-H", "radicals_formed": "NC1CS[C](Cl)C1 + hydrogen atom ([H])", "bond_dissociation_enthalpy_kj_per_mol": 382}
{"bond": "C-H", "radicals_formed": "NC1[CH]C(Cl)SC1 + hydrogen atom ([H])", "bond_dissociation_enthalpy_kj_per_mol": 411}

## O=C(C=CCC1CC1)CF

{"bond": "C-C", "radicals_formed": "O=[C]CF + [CH]=CCC1CC1", "bond_dissociation_enthalpy_kj_per_mol": 412}
{"bond": "C-C", "radicals_formed": "[CH]=CC(=O)CF + [CH2]C1CC1", "bond_dissociation_enthalpy_kj_per_mol": 420}
{"bond": "C-C", "radicals_formed": "[CH2]C=CC(=O)CF + [CH]1CC1", "bond_dissociation_enthalpy_kj_per_mol": 338}
{"bond": "C-C", "radicals_formed": "O=[C]C=CCC1CC1 + [CH2]F", "bond_dissociation_enthalpy_kj_per_mol": 345}
{"bond": "C-F", "radicals_formed": "[CH2]C(=O)C=CCC1CC1 + fluorine atom ([F])", "bond_dissociation_enthalpy_kj_per_mol": 435}
{"bond": "C-H", "radicals_formed": "O=C([C]=CCC1CC1)CF + hydrogen atom ([H])", "bond_dissociation_enthalpy_kj_per_mol": 457}
{"bond": "C-H", "radicals_formed": "O=C(C=[C]CC1CC1)CF + hydrogen atom ([H])", "bond_dissociation_enthalpy_kj_per_mol": 453}
{"bond": "C-H", "radicals_formed": "O=C(C=C[CH]C1CC1)CF + hydrogen atom ([H])", "bond_dissociation_enthalpy_kj_per_mol": 332}
{"bond": "C-H", "radicals_formed": "O=C(C=CC[C]1CC1)CF + hydrogen atom ([H])", "bond_dissociation_enthalpy_kj_per_mol": 446}
{"bond": "C-H", "radicals_formed": "O=C(C=CCC1[CH]C1)CF + hydrogen atom ([H])", "bond_dissociation_enthalpy_kj_per_mol": 456}
{"bond": "C-H", "radicals_formed": "O=C([CH]F)C=CCC1CC1 + hydrogen atom ([H])", "bond_dissociation_enthalpy_kj_per_mol": 379}

## C=CC(CCO)OC(C)=N

{"bond": "C-C", "radicals_formed": "vinyl radical ([CH]=C) + CC(=N)O[CH]CCO", "bond_dissociation_enthalpy_kj_per_mol": 422}
{"bond": "C-C", "radicals_formed": "C=C[CH]OC(C)=N + [CH2]CO", "bond_dissociation_enthalpy_kj_per_mol": 328}
{"bond": "C-C", "radicals_formed": "[CH2]C(C=C)OC(C)=N + [CH2]O", "bond_dissociation_enthalpy_kj_per_mol": 385}
{"bond": "C-O", "radicals_formed": "[CH2]CC(C=C)OC(C)=N + hydroxyl radical ([OH])", "bond_dissociation_enthalpy_kj_per_mol": 412}
{"bond": "C-O", "radicals_formed": "C=C[CH]CCO + CC(=N)[O]", "bond_dissociation_enthalpy_kj_per_mol": 296}
{"bond": "C-O", "radicals_formed": "C=CC([O])CCO + C[C]=N", "bond_dissociation_enthalpy_kj_per_mol": 422}
{"bond": "C-C", "radicals_formed": "C=CC(CCO)O[C]=N + methyl radical ([CH3])", "bond_dissociation_enthalpy_kj_per_mol": 401}
{"bond": "C-H", "radicals_formed": "[CH]=CC(CCO)OC(C)=N + hydrogen atom ([H])", "bond_dissociation_enthalpy_kj_per_mol": 467}
{"bond": "C-H", "radicals_formed": "C=[C]C(CCO)OC(C)=N + hydrogen atom ([H])", "bond_dissociation_enthalpy_kj_per_mol": 458}
{"bond": "C-H", "radicals_formed": "C=C[C](CCO)OC(C)=N + hydrogen atom ([H])", "bond_dissociation_enthalpy_kj_per_mol": 353}
{"bond": "C-H", "radicals_formed": "C=CC([CH]CO)OC(C)=N + hydrogen atom ([H])", "bond_dissociation_enthalpy_kj_per_mol": 418}
{"bond": "C-H", "radicals_formed": "C=CC(C[CH]O)OC(C)=N + hydrogen atom ([H])", "bond_dissociation_enthalpy_kj_per_mol": 398}
{"bond": "O-H", "radicals_formed": "C=CC(CC[O])OC(C)=N + hydrogen atom ([H])", "bond_dissociation_enthalpy_kj_per_mol": 456}
{"bond": "C-H", "radicals_formed": "[CH2]C(=N)OC(C=C)CCO + hydrogen atom ([H])", "bond_dissociation_enthalpy_kj_per_mol": 405}
{"bond": "N-H", "radicals_formed": "C=CC(CCO)OC(C)=[N] + hydrogen atom ([H])", "bond_dissociation_enthalpy_kj_per_mol": 418}